Reaction enthalpies from bond strengths (calculated, gas phase, 298.15 K, bond dissociation enthalpies in kcal/mol, from a machine-learned potential, ±0.6 kcal/mol)

O=C[SiH2]OCc1ccc([N+](=O)[O-])cc1 + methane, C -> C[SiH2]OCc1ccc([N+](=O)[O-])cc1 + formaldehyde, C=O; broken Si-C in O=C[SiH2]OCc1ccc([N+](=O)[O-])cc1 73.0, C-H in methane, C 104.7; formed Si-C in C[SiH2]OCc1ccc([N+](=O)[O-])cc1 93.3, C-H in formaldehyde, C=O 88.1; ΔH 177.7 - 181.4 = -3.7 kcal/mol